Bond dissociation enthalpies, computed (gas phase, 298.15 K, some bonds left out, machine-learned potential, ±2 kJ/mol)

C=COC(C=C)CCO

| bond | radicals formed | bond dissociation enthalpy (kJ/mol) |
| --- | --- | --- |
| C-O | vinyl radical ([CH]=C) + C=CC([O])CCO | 421 |
| C-O | C=C[O] + C=C[CH]CCO | 222 |
| C-C | C=CO[CH]CCO + vinyl radical ([CH]=C) | 409 |
| C-C | C=C[CH]OC=C + [CH2]CO | 313 |
| C-C | [CH2]C(C=C)OC=C + [CH2]O | 372 |
| C-O | [CH2]CC(C=C)OC=C + hydroxyl radical ([OH]) | 398 |
| C-H | [CH]=COC(C=C)CCO + hydrogen atom ([H]) | 476 |
| C-H | C=[C]OC(C=C)CCO + hydrogen atom ([H]) | 456 |
| C-H | C=CO[C](C=C)CCO + hydrogen atom ([H]) | 348 |
| C-H | C=[C]C(CCO)OC=C + hydrogen atom ([H]) | 456 |
| C-H | [CH]=CC(CCO)OC=C + hydrogen atom ([H]) | 465 |
| C-H | C=COC([CH]CO)C=C + hydrogen atom ([H]) | 424 |
| C-H | C=COC(C=C)C[CH]O + hydrogen atom ([H]) | 393 |
| O-H | C=COC(C=C)CC[O] + hydrogen atom ([H]) | 440 |

C[Si](C)(C)CC(O)C#N

| bond | radicals formed | bond dissociation enthalpy (kJ/mol) |
| --- | --- | --- |
| C-Si | methyl radical ([CH3]) + C[Si](C)CC(O)C#N | 390 |
| C-Si | C[Si](C)C + [CH2]C(O)C#N | 389 |
| C-C | [CH2][Si](C)(C)C + N#C[CH]O | 320 |
| C-O | C[Si](C)(C)C[CH]C#N + hydroxyl radical ([OH]) | 342 |
| C-C | C[Si](C)(C)C[CH]O + [C]#N | 473 |
| C-H | [CH2][Si](C)(C)CC(O)C#N + hydrogen atom ([H]) | 424 |
| C-H | C[Si](C)(C)[CH]C(O)C#N + hydrogen atom ([H]) | 415 |
| C-H | C[Si](C)(C)C[C](O)C#N + hydrogen atom ([H]) | 349 |
| O-H | C[Si](C)(C)CC([O])C#N + hydrogen atom ([H]) | 447 |

CCOc1cc(Oc2cnnc(NC(C)=O)n2)c2ccccc2c1

| bond | radicals formed | bond dissociation enthalpy (kJ/mol) |
| --- | --- | --- |
| C-C | methyl radical ([CH3]) + [CH2]Oc1cc(Oc2cnnc(NC(C)=O)n2)c2ccccc2c1 | 375 |
| C-O | ethyl radical ([CH2]C) + CC(=O)Nc1nncc(Oc2cc([O])cc3ccccc23)n1 | 279 |
| C-O | CC[O] + CC(=O)Nc1nncc(Oc2c[c]cc3ccccc23)n1 | 434 |
| C-O | CCOc1c[c]c2ccccc2c1 + CC(=O)Nc1nncc([O])n1 | 379 |
| C-O | CCOc1cc([O])c2ccccc2c1 + CC(=O)Nc1n[c]cnn1 | 321 |
| C-N | CCOc1cc(Oc2cnn[c]n2)c2ccccc2c1 + CC([NH])=O | 481 |
| C-N | CCOc1cc(Oc2cnnc([NH])n2)c2ccccc2c1 + acetyl radical (C[C]=O) | 389 |
| C-C | CCOc1cc(Oc2cnnc(N[C]=O)n2)c2ccccc2c1 + methyl radical ([CH3]) | 378 |
| C-H | [CH2]COc1cc(Oc2cnnc(NC(C)=O)n2)c2ccccc2c1 + hydrogen atom ([H]) | 431 |
| C-H | C[CH]Oc1cc(Oc2cnnc(NC(C)=O)n2)c2ccccc2c1 + hydrogen atom ([H]) | 405 |
| C-H | CCOc1[c]c(Oc2cnnc(NC(C)=O)n2)c2ccccc2c1 + hydrogen atom ([H]) | 487 |
| C-H | CCOc1cc(Oc2[c]nnc(NC(C)=O)n2)c2ccccc2c1 + hydrogen atom ([H]) | 463 |
| N-H | CCOc1cc(Oc2cnnc([N]C(C)=O)n2)c2ccccc2c1 + hydrogen atom ([H]) | 450 |
| C-H | [CH2]C(=O)Nc1nncc(Oc2cc(OCC)cc3ccccc23)n1 + hydrogen atom ([H]) | 417 |
| C-H | CCOc1cc(Oc2cnnc(NC(C)=O)n2)c2[c]cccc2c1 + hydrogen atom ([H]) | 474 |
| C-H | CCOc1cc(Oc2cnnc(NC(C)=O)n2)c2c[c]ccc2c1 + hydrogen atom ([H]) | 474 |
| C-H | CCOc1cc(Oc2cnnc(NC(C)=O)n2)c2cc[c]cc2c1 + hydrogen atom ([H]) | 473 |
| C-H | CCOc1cc(Oc2cnnc(NC(C)=O)n2)c2ccc[c]c2c1 + hydrogen atom ([H]) | 474 |
| C-H | CCOc1[c]c2ccccc2c(Oc2cnnc(NC(C)=O)n2)c1 + hydrogen atom ([H]) | 477 |

OCc1nc2ccc(Cc3ccccc3)cc2[nH]1

| bond | radicals formed | bond dissociation enthalpy (kJ/mol) |
| --- | --- | --- |
| C-O | hydroxyl radical ([OH]) + [CH2]c1nc2ccc(Cc3ccccc3)cc2[nH]1 | 344 |
| C-C | [CH2]O + [c]1nc2ccc(Cc3ccccc3)cc2[nH]1 | 442 |
| C-C | OCc1nc2cc[c]cc2[nH]1 + benzyl radical ([CH2]c1ccccc1) | 381 |
| C-C | [CH2]c1ccc2nc(CO)[nH]c2c1 + phenyl radical ([c]1ccccc1) | 377 |
| O-H | [O]Cc1nc2ccc(Cc3ccccc3)cc2[nH]1 + hydrogen atom ([H]) | 440 |
| C-H | O[CH]c1nc2ccc(Cc3ccccc3)cc2[nH]1 + hydrogen atom ([H]) | 340 |
| C-H | OCc1nc2[c]cc(Cc3ccccc3)cc2[nH]1 + hydrogen atom ([H]) | 479 |
| C-H | OCc1nc2c[c]c(Cc3ccccc3)cc2[nH]1 + hydrogen atom ([H]) | 472 |
| C-H | OCc1nc2ccc([CH]c3ccccc3)cc2[nH]1 + hydrogen atom ([H]) | 345 |
| C-H | OCc1nc2ccc(Cc3[c]cccc3)cc2[nH]1 + hydrogen atom ([H]) | 471 |
| C-H | OCc1nc2ccc(Cc3c[c]ccc3)cc2[nH]1 + hydrogen atom ([H]) | 471 |
| C-H | OCc1nc2ccc(Cc3cc[c]cc3)cc2[nH]1 + hydrogen atom ([H]) | 472 |
| C-H | OCc1nc2ccc(Cc3ccccc3)[c]c2[nH]1 + hydrogen atom ([H]) | 475 |
| N-H | OCC1=Nc2ccc(Cc3ccccc3)cc2[N]1 + hydrogen atom ([H]) | 406 |

CC(C)OC(=O)C[N+](=O)[O-]

| bond | radicals formed | bond dissociation enthalpy (kJ/mol) |
| --- | --- | --- |
| C-C | methyl radical ([CH3]) + C[CH]OC(=O)C[N+](=O)[O-] | 380 |
| C-O | isopropyl radical (C[CH]C) + [O]C(=O)C[N+](=O)[O-] | 398 |
| C-O | CC(C)[O] + O=[C]C[N+](=O)[O-] | 429 |
| C-C | CC(C)O[C]=O + [CH2][N+](=O)[O-] | 369 |
| C-H | [CH2]C(C)OC(=O)C[N+](=O)[O-] + hydrogen atom ([H]) | 431 |
| C-H | C[C](C)OC(=O)C[N+](=O)[O-] + hydrogen atom ([H]) | 418 |
| C-H | CC(C)OC(=O)[CH][N+](=O)[O-] + hydrogen atom ([H]) | 415 |
| C-N | [CH2]C(=O)OC(C)C + O=[N+][O-] | 220 |

O=C(O)c1ccnc(Cc2ccccc2)c1

| bond | radicals formed | bond dissociation enthalpy (kJ/mol) |
| --- | --- | --- |
| C-O | O=[C]c1ccnc(Cc2ccccc2)c1 + hydroxyl radical ([OH]) | 460 |
| C-C | O=[C]O + [c]1ccnc(Cc2ccccc2)c1 | 438 |
| C-C | O=C(O)c1c[c]ncc1 + benzyl radical ([CH2]c1ccccc1) | 368 |
| C-C | [CH2]c1cc(C(=O)O)ccn1 + phenyl radical ([c]1ccccc1) | 385 |
| O-H | [O]C(=O)c1ccnc(Cc2ccccc2)c1 + hydrogen atom ([H]) | 461 |
| C-H | O=C(O)c1[c]cnc(Cc2ccccc2)c1 + hydrogen atom ([H]) | 480 |
| C-H | O=C(O)c1c[c]nc(Cc2ccccc2)c1 + hydrogen atom ([H]) | 450 |
| C-H | O=C(O)c1ccnc([CH]c2ccccc2)c1 + hydrogen atom ([H]) | 342 |
| C-H | O=C(O)c1ccnc(Cc2[c]cccc2)c1 + hydrogen atom ([H]) | 471 |
| C-H | O=C(O)c1ccnc(Cc2c[c]ccc2)c1 + hydrogen atom ([H]) | 471 |
| C-H | O=C(O)c1ccnc(Cc2cc[c]cc2)c1 + hydrogen atom ([H]) | 472 |
| C-H | O=C(O)c1[c]c(Cc2ccccc2)ncc1 + hydrogen atom ([H]) | 477 |

COC(=O)CNCCN

| bond | radicals formed | bond dissociation enthalpy (kJ/mol) |
| --- | --- | --- |
| C-O | methoxy radical (C[O]) + NCCNC[C]=O | 413 |
| C-C | CO[C]=O + [CH2]NCCN | 357 |
| C-N | [CH2]C(=O)OC + [NH]CCN | 329 |
| C-N | COC(=O)C[NH] + [CH2]CN | 352 |
| C-C | [CH2]NCC(=O)OC + [CH2]N | 317 |
| C-N | [CH2]CNCC(=O)OC + amino radical ([NH2]) | 361 |
| C-H | [CH2]OC(=O)CNCCN + hydrogen atom ([H]) | 417 |
| C-H | COC(=O)[CH]NCCN + hydrogen atom ([H]) | 337 |
| N-H | COC(=O)C[N]CCN + hydrogen atom ([H]) | 406 |
| C-H | COC(=O)CN[CH]CN + hydrogen atom ([H]) | 390 |
| C-H | COC(=O)CNC[CH]N + hydrogen atom ([H]) | 382 |
| N-H | COC(=O)CNCC[NH] + hydrogen atom ([H]) | 418 |

C=CC=NOC(C)=O

| bond | radicals formed | bond dissociation enthalpy (kJ/mol) |
| --- | --- | --- |
| C-C | vinyl radical ([CH]=C) + [CH]=NOC(C)=O | 465 |
| N-O | C=CC=[N] + CC([O])=O | 217 |
| C-O | C=CC=N[O] + acetyl radical (C[C]=O) | 303 |
| C-C | C=CC=NO[C]=O + methyl radical ([CH3]) | 386 |
| C-H | [CH]=CC=NOC(C)=O + hydrogen atom ([H]) | 470 |
| C-H | C=[C]C=NOC(C)=O + hydrogen atom ([H]) | 434 |
| C-H | C=C[C]=NOC(C)=O + hydrogen atom ([H]) | 440 |
| C-H | [CH2]C(=O)ON=CC=C + hydrogen atom ([H]) | 413 |